Electron affinities of radicals (calculated, gas phase, 298.15 K, machine-learned potential, ±0.02 eV)

{"radical": "[CH2]S(=O)C(CO)CO", "anion": "[CH2-]S(=O)C(CO)CO", "electron_affinity_ev": 2.294}
{"radical": "CS(=O)[C](CO)CO", "anion": "CS(=O)[C-](CO)CO", "electron_affinity_ev": 2.268}
{"radical": "CS(=O)C(C[O])CO", "anion": "CS(=O)C(C[O-])CO", "electron_affinity_ev": 2.825}
{"radical": "N#C[CH]C(CO)CO", "anion": "N#C[CH-]C(CO)CO", "electron_affinity_ev": 1.737}
{"radical": "N#CCC(C[O])CO", "anion": "N#CCC(C[O-])CO", "electron_affinity_ev": 3.091}